Computed bonds broken and formed (gas phase, 298.15 K, bond dissociation enthalpies in kJ/mol, machine-learned potential, ±2 kJ/mol):

NC(=O)c1nc(C(=O)O)c[nH]1 + ammonia, N -> NC(=O)O + NC(=O)c1ncc[nH]1
Broken: C-C in NC(=O)c1nc(C(=O)O)c[nH]1 467.2, N-H in ammonia, N 448.6
Formed: C-N in NC(=O)O 435.2, C-H in NC(=O)c1ncc[nH]1 493.1
ΔH = 915.8 - 928.3 = -12.5 kJ/mol